# Calculated reaction energies (isolated molecules, 298.15 K, ±3 kJ/mol)

reaction	ΔH (kJ/mol)	ΔG (kJ/mol)
COC(=O)C(C)C#N + ClCl ⇌ COC(=O)C(C#N)CCl + Cl	-108	-105
COC(=O)C(C)C#N + C ⇌ C#N + COC(=O)C(C)C	23	22
COC(=O)C(C)C#N + ClCl ⇌ COC(=O)C(C)(Cl)C#N + Cl	-96	-92
COC(=O)C(C)C#N + O ⇌ CC(C#N)C(=O)O + CO	23	19
FC(F)(F)c1ccc(CCC(S)Cl)cc1 + C ⇌ CCCc1ccc(C(F)(F)F)cc1 + SCCl	28	13
FC(F)(F)c1ccc(CCC(S)Cl)cc1 + O[N+](=O)[O-] ⇌ O=[N+]([O-])c1cc(C(F)(F)F)ccc1CCC(S)Cl + O	-108	-101
FC(F)(F)c1ccc(CCC(S)Cl)cc1 + O ⇌ OC(S)CCc1ccc(C(F)(F)F)cc1 + Cl	7	9
FC(F)(F)c1ccc(CCC(S)Cl)cc1 + ClCl ⇌ FC(F)(F)c1ccc(CCC(S)Cl)cc1Cl + Cl	-110	-106
C#CCNC(=O)OC + [H][H] ⇌ C=CCNC(=O)OC	-178	-140
C#CCNC(=O)OC + C ⇌ C#CC + CNC(=O)OC	2	-4
C#CCNC(=O)OC + ClCl ⇌ C#CC(Cl)NC(=O)OC + Cl	-119	-115
C#CCNC(=O)OC + ClCl ⇌ C#CCNC(=O)OCCl + Cl	-121	-117
CC(=O)CC=NCBr + C ⇌ CC=O + CCC=NCBr	35	27
CC(=O)CC=NCBr + ClCl ⇌ O=C(CCl)CC=NCBr + Cl	-106	-100
CC(=O)CC=NCBr + NO ⇌ CC(CC=NCBr)=NO + O	-47	-38
CC(=O)CC=NCBr + Cl ⇌ CC(=O)CC=NCCl + Br	9	8
COC(=O)c1cccc(C(=O)CF)c1 + ClCl ⇌ O=C(CF)c1cccc(C(=O)OCCl)c1 + Cl	-116	-112
COC(=O)c1cccc(C(=O)CF)c1 + ClCl ⇌ COC(=O)c1cc(C(=O)CF)ccc1Cl + Cl	-100	-98
COC(=O)c1cccc(C(=O)CF)c1 + C#N ⇌ COC(=O)c1cccc(C(O)(C#N)CF)c1	-47	2
COC(=O)c1cccc(C(=O)CF)c1 + ClCl ⇌ COC(=O)c1cccc(C(=O)C(F)Cl)c1 + Cl	-121	-117